## Computed electron affinities of radicals (isolated molecules, 298.15 K, machine-learned potential, ±3 kJ/mol)

radical                                         anion                                            electron affinity (kJ/mol)
COc1cc(C(=O)O[Si](C)(C)C[N]O)cc(C(F)(Cl)CN)c1   COc1cc(C(=O)O[Si](C)(C)C[N-]O)cc(C(F)(Cl)CN)c1   94.7
COc1cc(C(=O)O[Si](C)(C)CNO)cc(C(F)(Cl)C[NH])c1  COc1cc(C(=O)O[Si](C)(C)CNO)cc(C(F)(Cl)C[NH-])c1  168.1
COc1cc(C(F)(F)F)cnc1[O]                         COc1cc(C(F)(F)F)cnc1[O-]                         294.0
COc1cc(C([NH])=O)cc(O)c1CC(O)NN                 COc1cc(C([NH-])=O)cc(O)c1CC(O)NN                 296.5
COc1cc(C(N)=O)cc([O])c1CC(O)NN                  COc1cc(C(N)=O)cc([O-])c1CC(O)NN                  313.8
COc1cc(C([NH])c2cnno2)nc(S(C)(=O)=O)c1          COc1cc(C([NH-])c2cnno2)nc(S(C)(=O)=O)c1          219.3
[CH2]S(=O)(=O)c1cc(OC)cc(C(N)c2cnno2)n1         [CH2-]S(=O)(=O)c1cc(OC)cc(C(N)c2cnno2)n1         258.9
COc1cc(C)cc(CC[O])n1                            COc1cc(C)cc(CC[O-])n1                            202.4
COc1cc(C=C(C#N)C2CC[N]C2)no1                    COc1cc(C=C(C#N)C2CC[N-]C2)no1                    121.2
COc1cc(C=N[O])cnn1                              COc1cc(C=N[O-])cnn1                              234.5
COc1cc(CC[O])nc(Cl)n1                           COc1cc(CC[O-])nc(Cl)n1                           238.7
COc1cc(C[NH])cc(Br)c1C=NO                       COc1cc(C[NH-])cc(Br)c1C=NO                       138.1
COc1cc(CN)cc(Br)c1C=N[O]                        COc1cc(CN)cc(Br)c1C=N[O-]                        193.9